A distorted molecule, calculated positions (Å), displacements from the relaxed shape (Å), forces (eV/Å, ±0.009) and work on the way back, half of force times distance (eV). Atoms in the order of the SMILES, hydrogens last

C=C(C)CC(=N)OCCC(=O)O

atom x y z dx dy dz Fx Fy Fz work
C1 0.47 3.61 -0.03 -0.02 -0.06 0.09 -0.25 2.30 -6.42 0.36
C2 0.74 2.47 0.39 -0.01 0.05 0.10 0.94 -7.02 -1.16 0.24
C3 0.80 2.07 1.76 -0.01 0.02 0.02 4.04 1.94 1.62 -0.02
C4 0.94 1.23 -0.63 -0.04 -0.08 0.06 4.57 4.65 -1.07 0.31
C5 -0.18 0.37 -0.77 0.02 0.00 0.03 5.84 -3.05 -1.12 -0.04
N6 -1.26 0.72 -0.47 0.15 0.12 0.05 -5.98 -8.45 -0.55 0.97
O7 0.22 -0.93 -1.15 0.02 -0.10 0.12 -0.59 3.14 0.48 0.13
C8 -0.85 -1.76 -1.47 -0.03 0.04 0.02 3.48 -4.02 1.74 0.12
C9 -1.25 -2.52 -0.22 -0.06 -0.03 -0.03 1.97 0.46 1.56 0.09
C10 -0.03 -3.36 0.33 0.04 -0.02 0.01 -4.44 2.56 -2.93 0.13
O11 0.72 -3.93 -0.33 -0.03 -0.02 0.03 3.91 -2.67 -3.60 0.09
O12 -0.03 -3.43 1.57 0.06 0.02 -0.10 -3.32 2.63 4.20 0.28
H13 0.25 4.41 0.48 -0.06 -0.06 -0.11 -0.91 3.80 3.17 0.26
H14 0.46 3.83 -1.13 0.01 -0.08 0.04 -0.03 -0.43 0.85 -0.03
H15 0.23 1.29 1.96 0.13 0.03 -0.01 -3.30 -3.19 0.97 0.27
H16 1.79 1.61 2.01 -0.01 -0.05 0.03 -0.45 0.84 -0.29 0.02
H17 0.64 2.91 2.42 0.03 0.01 0.04 -0.16 -0.07 0.29 0.00
H18 1.87 0.71 -0.36 0.02 -0.01 0.05 -0.44 -0.10 0.05 0.00
H19 1.26 1.76 -1.64 0.09 0.05 0.05 -0.88 -1.29 1.70 0.03
H20 -1.50 1.55 -0.36 0.01 -0.01 -0.17 -1.97 8.91 1.61 0.19
H21 -1.60 -1.41 -2.03 0.10 -0.09 -0.11 -2.92 2.17 -1.64 0.15
H22 -0.31 -2.47 -2.11 0.08 0.04 0.08 -0.46 -0.33 -0.12 0.03
H23 -1.29 -1.78 0.66 0.21 -0.01 0.10 -1.57 -1.06 -1.42 0.23
H24 -2.01 -3.28 -0.48 0.03 -0.13 -0.11 -0.22 0.79 0.83 0.10
H25 0.64 -3.96 1.85 0.00 0.08 -0.05 3.13 -2.51 1.26 0.13

Sum of the work: 4.04 eV. Energy above the relaxed shape: 3.95 eV